Computed reaction energies (gas phase, 298.15 K, ±0.7 kcal/mol)

reaction: type, reaction enthalpy (kcal/mol)
C#CC1CCN([N+](=O)[O-])C1 + C = C#C + CC1CCN([N+](=O)[O-])C1: exchange of groups with methane, 5.2
C#CC1CCN([N+](=O)[O-])C1 + ClCl = C#CC1CCN([N+](=O)[O-])C1Cl + Cl: chlorination of a saturated carbon, -29.2